# Computed geometry and vibrations of N#Cc1ccc(CC(=O)OC(=O)CC2CC2)cc1, C14H13NO3 (gas phase, Å, at the energy minimum)

31
N#Cc1ccc(CC(=O)OC(=O)CC2CC2)cc1
H -2.3357 -1.8885 -1.3325
H -1.4563 0.7923 2.1148
C -0.7384 2.2492 0.7204
C -0.1385 -2.0378 0.3998
H 0.7401 -1.7383 -1.5063
H -2.2244 -1.1522 -3.7178
H 2.4724 2.4945 -0.3562
H 1.4285 -0.2736 3.5922
C 1.4751 -1.7923 2.1659
N 0.1037 4.7024 -1.6346
O 1.1505 -2.1321 0.8560
H 2.7211 0.5965 1.2041
C -1.3313 -1.0597 -3.1201
H -0.4073 -1.2182 -3.6568
O 2.3178 -2.4278 2.7171
H -0.3971 0.4674 -1.8021
C 0.6487 0.5753 1.7776
C -1.3261 -0.0457 -2.0082
C 0.2234 3.8206 -0.8932
C -0.5936 1.1770 1.5892
C 1.6190 2.1232 0.1921
H -1.7029 2.7135 0.5756
H -2.2146 0.5473 -1.8557
H -0.1650 -0.8707 3.1280
C 0.3698 2.7234 0.0189
H -0.1484 -3.2361 -1.3214
O -1.0848 -1.9232 1.1252
C 1.7510 1.0580 1.0696
C -0.1750 -2.1661 -1.0972
C -1.3894 -1.5117 -1.6912
C 0.8076 -0.5665 2.7469

Vibrational wavenumbers, cm⁻¹: 7, 24, 39, 52, 58, 80, 86, 127, 140, 154, 216, 268, 288, 323, 357, 367, 397, 406, 430, 480, 538, 548, 554, 576, 651, 655, 715, 728, 769, 779, 800, 821, 843, 856, 859, 870, 908, 924, 962, 978, 991, 995, 1023, 1042, 1053, 1080, 1124, 1131, 1137, 1152, 1190, 1201, 1202, 1220, 1230, 1231, 1244, 1274, 1312, 1332, 1349, 1359, 1440, 1444, 1462, 1464, 1476, 1521, 1550, 1612, 1661, 1818, 1845, 2281, 3041, 3078, 3100, 3134, 3140, 3148, 3177, 3187, 3194, 3210, 3211, 3229, 3243
Zero-point energy: 6.582 eV
Entropy at 298.15 K (vibrations below 60 cm^-1 counted as 60): 555.2 J/(mol K)
Rotational constants (GHz): 0.536, 0.353, 0.247